Distorted molecules, computed positions (Å), relaxed positions (Å), forces (kcal/mol/Å, ±0.2) and work on the way back, half of force times distance (kcal/mol). Atoms in the order of the SMILES, hydrogens last

C=C(C)C(=O)C(=O)[Si](C)(C)C

Positions:
C1 -3.154 -0.258 0.585
C2 -2.323 -0.964 0.906
C3 -2.447 -2.074 2.129
C4 -0.780 -0.828 0.498
O5 -0.019 -1.542 0.937
C6 -0.507 -0.003 -0.735
O7 -1.052 0.224 -1.695
Si8 1.438 0.636 -0.882
C9 1.992 1.258 0.936
C10 2.471 -0.651 -1.318
C11 1.302 2.125 -1.785
H12 -4.267 -0.051 1.083
H13 -2.881 0.564 -0.144
H14 -2.235 -2.921 1.567
H15 -3.365 -1.971 2.497
H16 -1.737 -1.854 2.934
H17 1.866 0.362 1.666
H18 1.281 1.932 1.314
H19 2.969 1.674 0.898
H20 3.567 -0.245 -1.389
H21 2.165 -1.031 -2.460
H22 2.430 -1.359 -0.636
H23 0.899 1.781 -2.862
H24 2.199 2.504 -2.147
H25 0.701 2.950 -1.572

Relaxed positions:
C1 -3.173 -0.142 0.583
C2 -2.213 -0.979 1.001
C3 -2.423 -2.017 2.060
C4 -0.842 -0.888 0.457
O5 0.078 -1.541 0.925
C6 -0.454 0.012 -0.726
O7 -1.220 0.186 -1.659
Si8 1.359 0.685 -0.763
C9 1.848 1.241 0.947
C10 2.468 -0.672 -1.393
C11 1.301 2.113 -1.955
H12 -4.164 -0.191 1.014
H13 -2.994 0.587 -0.190
H14 -2.214 -3.012 1.669
H15 -3.446 -1.986 2.428
H16 -1.738 -1.857 2.892
H17 1.886 0.395 1.633
H18 1.146 1.975 1.345
H19 2.835 1.708 0.924
H20 3.491 -0.307 -1.500
H21 2.136 -1.026 -2.370
H22 2.471 -1.515 -0.704
H23 0.904 1.792 -2.917
H24 2.298 2.526 -2.115
H25 0.661 2.913 -1.582

Forces:
C1 -360.6 336.0 -123.4
C2 349.9 -296.1 206.2
C3 78.4 76.9 -65.2
C4 -216.7 50.6 -72.5
O5 131.6 -84.7 63.1
C6 210.1 4.4 137.3
O7 -145.6 19.8 -157.3
Si8 -67.5 46.1 135.9
C9 -28.3 -84.4 -14.2
C10 82.4 24.0 -176.2
C11 -27.2 -19.3 -120.9
H12 66.4 -25.9 -32.9
H13 -19.2 -20.8 13.8
H14 5.0 -48.8 -0.9
H15 -88.7 -2.9 29.0
H16 2.9 -5.4 -12.7
H17 19.9 30.8 -26.7
H18 -19.1 31.5 6.4
H19 20.1 5.7 7.5
H20 -42.2 -20.2 0.5
H21 21.9 13.6 69.7
H22 -4.0 -84.5 67.4
H23 7.6 12.8 45.6
H24 49.4 18.2 -3.1
H25 -26.4 22.4 23.6

Work:
C1 23.0
C2 31.3
C3 5.4
C4 6.7
O5 6.0
C6 6.2
O7 9.0
Si8 11.9
C9 2.7
C10 6.2
C11 10.4
H12 6.4
H13 0.5
H14 2.2
H15 2.6
H16 0.3
H17 1.1
H18 2.1
H19 -1.2
H20 2.2
H21 2.9
H22 4.2
H23 -1.2
H24 2.6
H25 0.0

Sum of the work: 143.5 kcal/mol. Energy above the relaxed shape: 139.4 kcal/mol

Cl[C@H]1[C@H]2[C@H](Oc3ccccc3)[C@@H]12

Positions:
Cl1 -3.082 -0.072 2.884
C2 -2.835 -1.246 1.541
C3 -2.819 -0.983 0.471
C4 -1.609 0.029 0.399
O5 -0.825 -0.104 -0.937
C6 0.590 0.340 -0.628
C7 1.003 0.398 -2.045
C8 2.421 0.881 -2.022
C9 3.200 1.257 -0.877
C10 2.436 0.885 0.343
C11 1.094 0.473 0.327
C12 -1.481 -1.274 1.112
H13 -3.312 -2.204 2.037
H14 -3.223 -1.471 -0.496
H15 -1.474 0.945 0.870
H16 0.441 0.305 -2.806
H17 2.909 1.245 -3.058
H18 4.255 1.411 -0.812
H19 2.984 1.081 1.251
H20 0.571 0.265 1.396
H21 -0.946 -2.294 1.013

Relaxed positions:
Cl1 -3.191 0.021 2.978
C2 -2.859 -1.253 1.762
C3 -2.769 -0.948 0.328
C4 -1.556 -0.101 0.349
O5 -0.855 -0.097 -0.853
C6 0.449 0.320 -0.789
C7 1.084 0.515 -2.014
C8 2.409 0.920 -2.043
C9 3.108 1.137 -0.856
C10 2.464 0.940 0.356
C11 1.133 0.528 0.403
C12 -1.542 -1.379 1.125
H13 -3.371 -2.158 2.050
H14 -3.258 -1.404 -0.514
H15 -1.555 0.854 0.866
H16 0.524 0.346 -2.923
H17 2.898 1.070 -2.995
H18 4.139 1.453 -0.882
H19 2.996 1.104 1.283
H20 0.650 0.366 1.355
H21 -0.897 -2.232 1.009

Forces:
Cl1 -22.6 30.1 32.4
C2 -65.7 -231.9 761.4
C3 24.2 176.9 -763.1
C4 41.7 -112.6 -91.0
O5 -16.8 35.1 108.3
C6 -398.3 -127.8 -703.6
C7 232.4 76.5 205.6
C8 -21.4 28.4 -95.7
C9 -115.2 -78.6 60.6
C10 90.1 48.4 -41.4
C11 286.7 74.5 647.4
C12 39.8 -44.6 -11.9
H13 24.1 38.3 -34.7
H14 11.2 28.7 41.9
H15 -10.2 34.8 15.9
H16 -87.5 -18.0 -118.1
H17 -26.9 -30.5 48.8
H18 4.8 11.1 -7.3
H19 -7.4 -6.3 9.8
H20 30.7 13.0 -59.7
H21 -13.6 54.6 -5.6

Work:
Cl1 4.2
C2 85.7
C3 58.3
C4 10.7
O5 4.9
C6 86.0
C7 17.1
C8 1.7
C9 10.7
C10 2.3
C11 32.2
C12 1.1
H13 -0.1
H14 0.4
H15 -1.2
H16 2.9
H17 4.4
H18 0.2
H19 0.0
H20 3.1
H21 1.4

Sum of the work: 325.9 kcal/mol. Energy above the relaxed shape: 263.4 kcal/mol

FC(F)(F)c1ccc(/N=C/C=C/C2CC2)cc1

Positions:
F1 1.310 -4.010 -4.882
C2 1.260 -2.700 -4.873
F3 0.296 -2.278 -5.703
F4 2.442 -2.245 -5.336
C5 0.989 -2.180 -3.468
C6 1.418 -0.852 -3.121
C7 1.136 -0.364 -1.838
C8 0.520 -1.162 -0.892
N9 0.237 -0.706 0.398
C10 -0.210 0.441 0.552
C11 -0.440 1.037 1.836
C12 -0.897 2.227 1.985
C13 -1.240 2.979 3.269
C14 -1.924 2.157 4.398
C15 -0.487 2.536 4.541
C16 0.087 -2.438 -1.243
C17 0.362 -2.947 -2.528
H18 1.934 -0.301 -3.857
H19 1.484 0.606 -1.584
H20 -0.442 1.127 -0.298
H21 -0.227 0.387 2.697
H22 -1.077 2.876 1.122
H23 -1.538 3.938 3.221
H24 -2.620 2.645 4.987
H25 -2.108 1.109 4.176
H26 -0.272 3.395 5.268
H27 0.278 1.802 4.399
H28 -0.378 -3.025 -0.518
H29 0.037 -4.003 -2.782

Relaxed positions:
F1 1.270 -4.018 -4.890
C2 1.258 -2.682 -4.843
F3 0.311 -2.273 -5.703
F4 2.428 -2.254 -5.333
C5 1.009 -2.168 -3.458
C6 1.418 -0.882 -3.122
C7 1.159 -0.382 -1.855
C8 0.487 -1.167 -0.913
N9 0.226 -0.720 0.394
C10 -0.211 0.474 0.545
C11 -0.461 1.029 1.857
C12 -0.926 2.278 2.010
C13 -1.226 2.939 3.292
C14 -1.890 2.148 4.401
C15 -0.463 2.560 4.540
C16 0.106 -2.466 -1.250
C17 0.352 -2.960 -2.522
H18 1.951 -0.279 -3.844
H19 1.507 0.604 -1.580
H20 -0.424 1.118 -0.316
H21 -0.252 0.381 2.700
H22 -1.112 2.864 1.114
H23 -1.520 3.975 3.215
H24 -2.631 2.655 4.999
H25 -2.100 1.112 4.182
H26 -0.227 3.352 5.233
H27 0.298 1.803 4.428
H28 -0.384 -3.074 -0.504
H29 0.048 -3.963 -2.782

Forces:
F1 -3.3 -20.2 -10.4
C2 2.9 29.9 33.2
F3 5.6 -6.3 -7.2
F4 -9.9 -1.5 -3.5
C5 26.7 42.1 -8.5
C6 -30.4 -46.8 17.0
C7 18.4 -9.2 -34.4
C8 -22.6 -8.8 -2.5
N9 21.3 -50.5 1.6
C10 -16.2 64.1 -17.4
C11 23.8 -80.2 23.9
C12 -42.0 115.6 24.1
C13 29.8 -119.7 14.1
C14 43.1 -21.1 -36.3
C15 -12.9 57.4 16.8
C16 29.5 10.6 -34.5
C17 -28.6 -39.8 16.3
H18 10.8 17.4 -11.2
H19 4.2 15.9 6.5
H20 2.6 -11.0 4.8
H21 -2.4 6.1 -7.7
H22 1.3 -10.8 -2.4
H23 -17.1 69.5 -10.6
H24 -28.1 18.4 22.6
H25 -3.9 6.5 -0.8
H26 -2.8 -36.6 -26.0
H27 5.8 -5.0 1.9
H28 -16.1 -20.0 22.4
H29 10.3 34.2 8.2

Work:
F1 0.2
C2 0.8
F3 0.0
F4 0.1
C5 0.5
C6 0.7
C7 0.6
C8 0.4
N9 0.2
C10 1.1
C11 0.3
C12 3.9
C13 2.8
C14 0.8
C15 0.5
C16 0.3
C17 0.5
H18 0.2
H19 0.0
H20 0.0
H21 0.0
H22 0.1
H23 1.2
H24 0.4
H25 0.0
H26 1.2
H27 0.1
H28 0.7
H29 0.7

Sum of the work: 18.1 kcal/mol. Energy above the relaxed shape: 18.0 kcal/mol

COC(=O)[C@H](C#N)CS(C)(=O)=O

Positions:
C1 1.958 -3.247 0.822
O2 1.024 -2.487 0.156
C3 0.851 -1.156 0.815
O4 1.232 -0.972 1.815
C5 -0.024 -0.345 0.093
C6 0.437 -0.300 -1.399
N7 0.708 -0.152 -2.630
C8 -0.277 1.134 0.675
S9 -1.709 1.981 0.121
C10 -1.332 2.691 -1.375
O11 -1.937 3.003 1.270
O12 -2.670 1.000 -0.087
H13 3.030 -2.828 1.000
H14 1.529 -3.628 1.702
H15 2.069 -4.236 0.069
H16 -1.141 -0.834 0.016
H17 0.556 1.700 0.483
H18 -0.410 0.950 1.641
H19 -2.103 3.260 -1.724
H20 -1.116 1.709 -2.097
H21 -0.395 3.335 -1.217

Relaxed positions:
C1 1.965 -3.305 0.804
O2 1.086 -2.395 0.121
C3 0.852 -1.260 0.770
O4 1.299 -0.967 1.845
C5 -0.109 -0.373 -0.022
C6 0.315 -0.270 -1.420
N7 0.645 -0.124 -2.518
C8 -0.245 0.991 0.644
S9 -1.711 1.887 0.155
C10 -1.329 2.615 -1.405
O11 -1.871 2.945 1.105
O12 -2.749 0.916 -0.040
H13 2.928 -2.833 0.970
H14 1.532 -3.594 1.757
H15 2.059 -4.160 0.145
H16 -1.086 -0.866 -0.011
H17 0.625 1.626 0.490
H18 -0.378 0.854 1.717
H19 -2.225 3.166 -1.685
H20 -1.111 1.845 -2.137
H21 -0.492 3.298 -1.282

Forces:
C1 59.7 -79.7 -56.4
O2 -12.9 91.4 -2.4
C3 -63.4 -159.2 -214.6
O4 119.5 57.3 275.9
C5 -118.5 61.2 -128.7
C6 23.3 26.6 -152.7
N7 -42.1 -23.0 197.7
C8 10.6 -62.2 -92.2
S9 5.9 94.9 142.5
C10 106.6 -54.2 -32.8
O11 20.8 -67.8 -100.6
O12 -64.5 -54.3 -16.5
H13 -48.2 -7.1 -9.6
H14 -3.1 -8.9 34.0
H15 0.5 59.3 48.0
H16 62.6 19.7 7.4
H17 47.1 34.6 -2.4
H18 -14.8 -2.9 96.5
H19 -49.5 31.3 -19.4
H20 -9.3 65.6 38.6
H21 -30.1 -22.6 -12.0

Work:
C1 3.0
O2 3.8
C3 13.1
O4 8.3
C5 11.6
C6 0.6
N7 12.1
C8 6.0
S9 -2.0
C10 2.7
O11 11.0
O12 4.4
H13 2.6
H14 0.8
H15 4.1
H16 1.3
H17 0.3
H18 3.6
H19 1.2
H20 3.7
H21 2.3

Sum of the work: 94.4 kcal/mol. Energy above the relaxed shape: 97.8 kcal/mol